## Conformers (calculated, isolated molecules, atoms numbered as in the SMILES, hydrogens last, machine-learned potential, ±0.4 kJ/mol)

### CC(C)CC(C)(C)[C@H]1COC[C@H]1[Si](C)(C)CP(C)C

conformer: shape | relative energy (kJ/mol)
1: C1-C2-C4-C5 67°; C2-C4-C5-C6 41°; C4-C5-C8-C9 -172°; C11-C12-Si13-C14 68°; C12-Si13-C16-P17 57° | 0.00
2: C1-C2-C4-C5 -58°; C2-C4-C5-C6 -174°; C4-C5-C8-C9 170°; C11-C12-Si13-C14 62°; C12-Si13-C16-P17 40° | 0.21
3: C1-C2-C4-C5 68°; C2-C4-C5-C6 42°; C4-C5-C8-C9 -175°; C11-C12-Si13-C14 -51°; C12-Si13-C16-P17 180° | 3.53
4: C1-C2-C4-C5 -175°; C2-C4-C5-C6 44°; C4-C5-C8-C9 67°; C11-C12-Si13-C14 60°; C12-Si13-C16-P17 -59° | 5.24
5: C1-C2-C4-C5 91°; C2-C4-C5-C6 -42°; C4-C5-C8-C9 -66°; C11-C12-Si13-C14 -54°; C12-Si13-C16-P17 59° | 5.41

### CC(C)CC(C)(C)[C@H]1COC[C@@H]1[Si](C)(C)CP(C)C

1: C1-C2-C4-C5 -65°; C2-C4-C5-C6 84°; C4-C5-C8-C9 -62°; C11-C12-Si13-C14 70°; C12-Si13-C16-P17 -75° | 0.00
2: C1-C2-C4-C5 -139°; C2-C4-C5-C6 -53°; C4-C5-C8-C9 177°; C11-C12-Si13-C14 -55°; C12-Si13-C16-P17 84° | 0.29
3: C1-C2-C4-C5 -98°; C2-C4-C5-C6 54°; C4-C5-C8-C9 57°; C11-C12-Si13-C14 -177°; C12-Si13-C16-P17 57° | 2.07
4: C1-C2-C4-C5 -141°; C2-C4-C5-C6 68°; C4-C5-C8-C9 -63°; C11-C12-Si13-C14 -59°; C12-Si13-C16-P17 178° | 4.00
5: C1-C2-C4-C5 -141°; C2-C4-C5-C6 69°; C4-C5-C8-C9 -62°; C11-C12-Si13-C14 -174°; C12-Si13-C16-P17 170° | 4.42

### CC(C)CC(C)(C)c1ccccc1[C@H](NN)Nc1cc[nH]c1Br

1: C1-C2-C4-C5 88°; C2-C4-C5-C6 76°; C4-C5-C8-C9 -118°; C12-C13-C14-N15 69°; C13-C14-N15-N16 -77° | 0.00
2: C1-C2-C4-C5 93°; C2-C4-C5-C6 -178°; C4-C5-C8-C9 -62°; C12-C13-C14-N15 55°; C13-C14-N15-N16 63° | 6.38
3: C1-C2-C4-C5 174°; C2-C4-C5-C6 -169°; C4-C5-C8-C9 46°; C12-C13-C14-N15 106°; C13-C14-N15-N16 -178° | 10.34
4: C1-C2-C4-C5 109°; C2-C4-C5-C6 64°; C4-C5-C8-C9 -5°; C12-C13-C14-N15 60°; C13-C14-N15-N16 166° | 10.64
5: C1-C2-C4-C5 53°; C2-C4-C5-C6 160°; C4-C5-C8-C9 46°; C12-C13-C14-N15 107°; C13-C14-N15-N16 -70° | 17.24